Bond lengths and angles (computed, isolated molecules, atoms numbered as in the SMILES, hydrogens last)

**CCCOC(=O)/C=C/C(C)=O**

bond    length (Å)
C1-C2   1.522
C2-C3   1.509
C3-O4   1.441
O4-C5   1.341
C5=O6   1.205
C5-C7   1.484
C7=C8   1.336
C8-C9   1.484
C9-C10  1.506
C9=O11  1.215

angle       value (degrees)
C1-C2-C3    112.9
C2-C3-O4    107.7
C3-O4-C5    114.8
O4-C5-O6    124.2
O4-C5-C7    110.6
O6-C5-C7    125.2
C5-C7-C8    120.4
C7-C8-C9    124.1
C8-C9-C10   119.1
C8-C9-O11   119.2
C10-C9-O11  121.7

**CCCOC(=O)/C=C\C(C)=O**

bond    length (Å)
C1-C2   1.521
C2-C3   1.509
C3-O4   1.441
O4-C5   1.339
C5=O6   1.208
C5-C7   1.478
C7=C8   1.334
C8-C9   1.505
C9-C10  1.501
C9=O11  1.210

angle       value (degrees)
C1-C2-C3    112.9
C2-C3-O4    107.5
C3-O4-C5    115.0
O4-C5-O6    124.0
O4-C5-C7    111.0
O6-C5-C7    124.9
C5-C7-C8    121.6
C7-C8-C9    126.1
C8-C9-C10   117.5
C8-C9-O11   118.8
C10-C9-O11  123.5

**CCCOC(=O)/C=C/C(C)C**

bond    length (Å)
C1-C2   1.522
C2-C3   1.510
C3-O4   1.437
O4-C5   1.345
C5=O6   1.207
C5-C7   1.477
C7=C8   1.334
C8-C9   1.495
C9-C10  1.528
C9-C11  1.528

angle       value (degrees)
C1-C2-C3    112.8
C2-C3-O4    107.5
C3-O4-C5    115.0
O4-C5-O6    123.5
O4-C5-C7    110.7
O6-C5-C7    125.9
C5-C7-C8    120.7
C7-C8-C9    125.0
C8-C9-C10   110.1
C8-C9-C11   110.1
C10-C9-C11  110.5

**CCCOC(=O)/C=C/C(F)F**

bond    length (Å)
C1-C2   1.521
C2-C3   1.509
C3-O4   1.441
O4-C5   1.339
C5=O6   1.205
C5-C7   1.484
C7=C8   1.330
C8-C9   1.487
C9-F10  1.359
C9-F11  1.359

angle       value (degrees)
C1-C2-C3    112.9
C2-C3-O4    107.7
C3-O4-C5    114.8
O4-C5-O6    124.4
O4-C5-C7    110.7
O6-C5-C7    125.0
C5-C7-C8    120.4
C7-C8-C9    121.9
C8-C9-F10   109.9
C8-C9-F11   109.8
F10-C9-F11  106.8

**CCCOC(=O)/C=C/C=O**

bond    length (Å)
C1-C2   1.522
C2-C3   1.509
C3-O4   1.442
O4-C5   1.339
C5=O6   1.205
C5-C7   1.483
C7=C8   1.336
C8-C9   1.471
C9=O10  1.209

angle      value (degrees)
C1-C2-C3   112.9
C2-C3-O4   107.7
C3-O4-C5   114.8
O4-C5-O6   124.4
O4-C5-C7   110.7
O6-C5-C7   124.9
C5-C7-C8   121.0
C7-C8-C9   120.3
C8-C9-O10  123.6

**CCCOC(=O)/C=C\C=O**

bond    length (Å)
C1-C2   1.522
C2-C3   1.509
C3-O4   1.441
O4-C5   1.340
C5=O6   1.207
C5-C7   1.485
C7=C8   1.341
C8-C9   1.481
C9=O10  1.214

angle      value (degrees)
C1-C2-C3   112.9
C2-C3-O4   107.5
C3-O4-C5   115.1
O4-C5-O6   123.8
O4-C5-C7   109.5
O6-C5-C7   126.7
C5-C7-C8   125.6
C7-C8-C9   127.1
C8-C9-O10  120.1